Relaxed molecules, calculated positions (bohr). Atoms in the order of the SMILES, hydrogens last

O=C/C(CCF)=N\O:

O1: at (0.766, -1.169, -4.077)
C2: at (-0.581, -1.956, -2.400)
C3: at (-0.191, -1.140, 0.265)
C4: at (1.785, 0.804, 0.818)
C5: at (1.103, 3.392, -0.197)
F6: at (-1.112, 4.222, 0.936)
N7: at (-1.439, -2.024, 2.149)
O8: at (-3.224, -3.821, 1.437)
H9: at (-2.118, -3.287, -2.772)
H10: at (2.053, 0.905, 2.854)
H11: at (3.562, 0.234, -0.062)
H12: at (0.796, 3.352, -2.229)
H13: at (2.581, 4.751, 0.250)
H14: at (-3.982, -4.257, 3.025)

C3=N7 Z: C2 and O8 on the same side

BrC1=CC1:

Br1: at (2.015, -4.110, -1.699)
C2: at (0.371, -1.315, -0.436)
C3: at (-1.647, -0.342, 0.528)
C4: at (0.595, 1.432, 0.115)
H5: at (-3.555, -0.486, 1.190)
H6: at (1.692, 2.047, 1.736)
H7: at (0.527, 2.775, -1.433)